# Effects of one substituent, computed (isolated molecules, 298.15 K, machine-learned potential, ±0.02 eV)

## Bond dissociation enthalpy

substituent: molecule; product; bond dissociation enthalpy (eV)
2-furyl: CC(C)C(C=O)Cc1ccco1; CC(C)[CH]C=O + [CH2]c1ccco1; 2.780
4-aminophenyl: CC(C)C(C=O)Cc1ccc(N)cc1; CC(C)[CH]C=O + [CH2]c1ccc(N)cc1; 2.861
mercapto: CC(C)C(C=O)CS; CC(C)[CH]C=O + [CH2]S; 3.174
dihydroxyboryl: CC(C)C(C=O)CB(O)O; CC(C)[CH]C=O + [CH2]B(O)O; 3.335
H: CC(C)C(C)C=O; CC(C)[CH]C=O + [CH3]; 3.438

substituent: molecule; product; bond dissociation enthalpy (eV)
phenyl: NCc1cc(-c2ccccc2)no1; NCc1[c]c(-c2ccccc2)no1 + [H]; 5.230
hydroxymethyl: NCc1cc(CO)no1; NCc1[c]c(CO)no1 + [H]; 5.268
mercapto: NCc1cc(S)no1; NCc1[c]c(S)no1 + [H]; 5.278
ethynyl: C#Cc1cc(CN)on1; C#Cc1[c]c(CN)on1 + [H]; 5.292
formyl: NCc1cc(C=O)no1; NCc1[c]c(C=O)no1 + [H]; 5.323

## Deprotonation enthalpy

substituent: molecule; product; deprotonation enthalpy (eV)
formyl: NC(C=O)C(=O)OCC(F)(F)F; [NH-]C(C=O)C(=O)OCC(F)(F)F; 16.015
amino: NC(N)C(=O)OCC(F)(F)F; [NH-]C(N)C(=O)OCC(F)(F)F; 16.217
methoxycarbonyl: COC(=O)C(N)C(=O)OCC(F)(F)F; COC(=O)C([NH-])C(=O)OCC(F)(F)F; 16.290
isopropyl: CC(C)C(N)C(=O)OCC(F)(F)F; CC(C)C([NH-])C(=O)OCC(F)(F)F; 16.398
methyl: CC(N)C(=O)OCC(F)(F)F; CC([NH-])C(=O)OCC(F)(F)F; 16.480